# Electron affinities of radicals, calculated (gas phase, 298.15 K, ±0.5 kcal/mol)

radical	anion	electron affinity (kcal/mol)
[CH2]C(=O)CNC(=O)C(C)N	[CH2-]C(=O)CNC(=O)C(C)N	52.1
CC(=O)[CH]NC(=O)C(C)N	CC(=O)[CH-]NC(=O)C(C)N	42.0
CC(=O)C[N]C(=O)C(C)N	CC(=O)C[N-]C(=O)C(C)N	76.5
C[C](N)C(=O)NCC(C)=O	CC(=O)CNC(=O)[C-](C)N	25.2
CC(=O)CNC(=O)C(C)[NH]	CC(=O)CNC(=O)C(C)[NH-]	41.3
[C]#Cc1coc(OC(C)=O)n1	[C-]#Cc1coc(OC(C)=O)n1	78.4
C#Cc1coc(OC([CH2])=O)n1	C#Cc1coc(OC([CH2-])=O)n1	60.2
COP(=O)(OC)OCC([O])CC(F)(F)F	COP(=O)(OC)OCC([O-])CC(F)(F)F	70.2
COC(=O)[C](C(=O)Oc1nsc(C#N)n1)N(C)C	COC(=O)[C-](C(=O)Oc1nsc(C#N)n1)N(C)C	64.1
N#C[C](Br)CF	N#C[C-](Br)CF	57.7
C=CCN=C[CH]C(C)=O	C=CCN=C[CH-]C(C)=O	54.1
[CH2]C(=O)CC=NCC=C	C=CCN=CCC([CH2-])=O	49.0